Calculated positions (Å), a relaxed molecule. Atoms in the order of the SMILES, hydrogens last

26
C13H10O3
O 1.56 3.05 -0.12
C 1.49 1.93 -0.41
C 1.44 0.64 -0.72
C 1.80 -0.38 0.32
O 0.70 -1.18 0.72
C -0.27 -0.62 1.49
C -1.43 -1.38 1.63
C -2.48 -0.91 2.41
C -2.38 0.31 3.06
C -1.22 1.07 2.92
C -0.17 0.61 2.13
C 1.01 0.21 -2.04
C 0.70 -1.01 -2.54
C 0.38 -0.80 -3.92
C 0.51 0.52 -4.14
O 0.90 1.16 -3.00
H 2.27 0.10 1.19
H 2.51 -1.08 -0.11
H -1.49 -2.33 1.11
H -3.37 -1.51 2.52
H -3.19 0.68 3.67
H -1.13 2.02 3.41
H 0.72 1.22 2.04
H 0.68 -1.94 -1.98
H 0.08 -1.54 -4.64
H 0.37 1.15 -5.01

Bonds of each atom but hydrogen, with their lengths:
O1: C2 1.16
C2: O1 1.16, C3 1.33
C3: C2 1.33, C4 1.50, C12 1.45
C4: C3 1.50, O5 1.42, H17 1.10, H18 1.09
O5: C4 1.42, C6 1.36
C6: O5 1.36, C7 1.39, C11 1.39
C7: C6 1.39, C8 1.39, H19 1.08
C8: C7 1.39, C9 1.39, H20 1.08
C9: C8 1.39, C10 1.39, H21 1.08
C10: C9 1.39, C11 1.39, H22 1.07
C11: C6 1.39, C10 1.39, H23 1.08
C12: C3 1.45, C13 1.35, O16 1.36
C13: C12 1.35, C14 1.43, H24 1.09
C14: C13 1.43, C15 1.34, H25 1.08
C15: C14 1.34, O16 1.36, H26 1.08
O16: C12 1.36, C15 1.36

Double bonds: O1=C2, C2=C3
Aromatic bonds: C6:C7, C6:C11, C7:C8, C8:C9, C9:C10, C10:C11, C12:C13, C12:O16, C13:C14, C14:C15, C15:O16

SMILES: O=C=C(COc1ccccc1)c1ccco1